Geometry (computed, isolated molecules, Å, at the energy minimum)

17
C6H5F5O
F -2.7320 -0.7492 2.1983
F -0.7588 0.6810 -1.9829
H 2.4361 -1.2464 -1.6716
H -1.9112 0.5776 0.9642
F -1.2398 0.7187 2.8292
O 1.3758 0.2765 -2.4896
H -0.3419 -1.6442 2.3470
C 1.6995 -0.5134 -1.3879
C 0.7156 -0.3269 1.0237
F 0.2565 1.7977 -3.5164
H -0.8859 -1.7036 0.6613
C -0.5302 -1.0481 1.4532
C -1.6287 -0.0715 1.7917
H 1.1999 0.3093 1.7560
C 1.2088 -0.4031 -0.1846
F 0.7251 2.1364 -1.4452
C 0.4114 1.2093 -2.3464
SMILES: FC(F)CC=C=COC(F)(F)F